Tautomers, computed (gas phase, 298.15 K, ±0.03 eV)

tautomer A: tautomer B | ΔH (A to B) (eV) | ΔG (A to B) (eV)
- O=C1CC([N+](=O)[O-])CN1c1ccccc1: O=C1CC(=[N+]([O-])O)CN1c1ccccc1 | 0.428 | 0.410
- O=C1CC([N+](=O)[O-])CN1c1ccccc1: [O-][N+](O)=C1C=C(O)N(c2ccccc2)C1 | 1.307 | 1.278
- O=C1CC([N+](=O)[O-])CN1c1ccccc1: O=[N+]([O-])C1C=C(O)N(c2ccccc2)C1 | 1.032 | 1.018